# Conformers, calculated (isolated molecules, atoms numbered as in the SMILES, hydrogens last, machine-learned potential, ±0.004 eV)

## N[C@H]1CNc2c(ccc3nocc23)[C@@H]1O

| conformer | shape | ΔE (eV) |
| --- | --- | --- |
| 1 | H16-N1-C2-C3 -49°; C6-C14-O15-H26 -169° | 0.000 |
| 2 | H16-N1-C2-C3 67°; C6-C14-O15-H26 31° | 0.011 |
| 3 | H16-N1-C2-C3 66°; C6-C14-O15-H26 163° | 0.048 |
| 4 | H16-N1-C2-C3 54°; C6-C14-O15-H26 25° | 0.091 |

## COc1cc(N)c(N(C)CC(N)=O)c(O)c1

| conformer | shape | ΔE (eV) |
| --- | --- | --- |
| 1 | C1-O2-C3-C4 -180°; C4-C5-N6-H21 -17°; C5-C7-N8-C9 50°; C7-N8-C10-C11 80°; N8-C10-C11-N12 -173°; hydrogen bond N6-H···O13 1.91 Å | 0.000 |
| 2 | C1-O2-C3-C4 -2°; C4-C5-N6-H21 -26°; C5-C7-N8-C9 -108°; C7-N8-C10-C11 -62°; N8-C10-C11-N12 -25° | 0.039 |
| 3 | C1-O2-C3-C4 0°; C4-C5-N6-H21 -160°; C5-C7-N8-C9 110°; C7-N8-C10-C11 151°; N8-C10-C11-N12 -17° | 0.086 |
| 4 | C1-O2-C3-C4 1°; C4-C5-N6-H21 20°; C5-C7-N8-C9 -66°; C7-N8-C10-C11 151°; N8-C10-C11-N12 -16° | 0.090 |